Conformers of C[Si](C)(C)[C@@H]1CCOc2c1cccc2S(C)(=O)=O, computed (isolated molecules, atoms numbered as in the SMILES, hydrogens last, from a machine-learned potential, ±0.004 eV)

conformer: shape, energy above the lowest (eV)
1: C1-Si2-C5-C6 -40°; C13-C14-S15-C16 -119°, 0.000
2: C1-Si2-C5-C6 -38°; C13-C14-S15-C16 120°, 0.008
3: C1-Si2-C5-C6 73°; C13-C14-S15-C16 122°, 0.017
4: C1-Si2-C5-C6 -47°; C13-C14-S15-C16 -117°, 0.041